# Geometry (computed, isolated molecules, Å, at the energy minimum)

14
C5H7ClO
C 0.5953 -0.3799 -0.2781
C 0.3827 1.0907 -0.1858
H 0.2967 2.7727 1.2441
H 1.6295 -0.6946 -0.3113
H -1.2238 -0.8920 0.8937
H 0.0310 -2.2306 0.8078
O -0.9569 1.5072 0.0837
C 0.0445 1.7334 1.0820
C -0.3533 -1.1906 -1.1004
Cl 0.2762 -2.5112 -2.0655
C -0.3727 -1.3229 0.3874
H 0.8792 1.6879 -0.9426
H -1.1761 -0.6861 -1.5810
H -0.0523 1.1160 1.9659

Structure: Cl[C@H]1C[C@@H]1[C@@H]1CO1